# Bonds broken and formed (computed, gas phase, 298.15 K, bond dissociation enthalpies in kJ/mol, from a machine-learned potential, ±2 kJ/mol)

C[SiH2]P(C)C + N (ammonia) → CP(C)N + C[SiH3]
Broken: P-Si in C[SiH2]P(C)C 294.6, N-H in N (ammonia) 448.6
Formed: P-N in CP(C)N 342.8, Si-H in C[SiH3] 387.9
ΔH = 743.2 - 730.7 = 12.5 kJ/mol

C#CCc1cccc(C[N+](=O)[O-])c1 + N (ammonia) → N[N+](=O)[O-] + C#CCc1cccc(C)c1
Broken: N-C in C#CCc1cccc(C[N+](=O)[O-])c1 203.5, N-H in N (ammonia) 448.6
Formed: N-N in N[N+](=O)[O-] 215.4, C-H in C#CCc1cccc(C)c1 373.2
ΔH = 652.1 - 588.6 = 63.5 kJ/mol